Calculated heats of reaction (isolated molecules, 298.15 K, from a machine-learned potential, ±0.8 kcal/mol):

reaction: reaction enthalpy (kcal/mol) | ΔG (kcal/mol)
N#CNC(=O)O + water, O -> N#CN + O=C(O)O: -1.5 | -1.8
NC(=O)N(C(=O)O)c1ccccc1 + chlorine, ClCl -> NC(=O)N(C(=O)O)c1ccccc1Cl + hydrogen chloride, Cl: -28.4 | -27.2
NC(=O)N(C(=O)O)c1ccco1 + methanol, CO -> COC(=O)N(C(N)=O)c1ccco1 + water, O: -3.0 | -1.9